Bond dissociation enthalpy by substituent (computed, isolated molecules, 298.15 K, ±0.5 kcal/mol):

{"substituent": "cyano", "molecule": "CC(=O)CCCCC#N", "product": "[CH2]CCC(C)=O + [CH2]C#N", "bond_dissociation_enthalpy_kcal_per_mol": 84.5}
{"substituent": "trimethylsilyl", "molecule": "CC(=O)CCCC[Si](C)(C)C", "product": "[CH2]CCC(C)=O + [CH2][Si](C)(C)C", "bond_dissociation_enthalpy_kcal_per_mol": 86.4}
{"substituent": "methoxy", "molecule": "COCCCCC(C)=O", "product": "[CH2]OC + [CH2]CCC(C)=O", "bond_dissociation_enthalpy_kcal_per_mol": 87.0}
{"substituent": "allyl", "molecule": "C=CCCCCCC(C)=O", "product": "[CH2]CC=C + [CH2]CCC(C)=O", "bond_dissociation_enthalpy_kcal_per_mol": 89.3}
{"substituent": "methoxymethyl", "molecule": "COCCCCCC(C)=O", "product": "[CH2]COC + [CH2]CCC(C)=O", "bond_dissociation_enthalpy_kcal_per_mol": 89.6}
{"substituent": "2-oxopropyl", "molecule": "CC(=O)CCCCCC(C)=O", "product": "[CH2]CC(C)=O + [CH2]CCC(C)=O", "bond_dissociation_enthalpy_kcal_per_mol": 90.1}
{"substituent": "trifluoromethyl", "molecule": "CC(=O)CCCCC(F)(F)F", "product": "[CH2]CCC(C)=O + [CH2]C(F)(F)F", "bond_dissociation_enthalpy_kcal_per_mol": 93.2}
{"substituent": "methylsulfonyl", "molecule": "CC(=O)CCCCS(C)(=O)=O", "product": "[CH2]CCC(C)=O + [CH2]S(C)(=O)=O", "bond_dissociation_enthalpy_kcal_per_mol": 94.4}